# Heart of single atoms of B and N, B7N13, calculated

Start (Å):
N -0.08 1.58 -0.05
N 0.63 2.96 -0.03
B 1.91 3.69 0.01
B 3.52 3.65 0.00
N 4.66 2.53 0.06
N 4.93 1.13 0.02
N 4.50 -0.35 -0.02
N 3.57 -1.42 0.09
N 2.38 -2.39 -0.06
N 1.24 -3.57 -0.04
B 0.33 -4.58 0.03
N -1.38 -3.53 0.07
N -2.43 -2.56 -0.01
N -3.59 -1.46 -0.05
N -4.48 -0.34 0.02
B -5.01 1.14 0.04
B -4.54 2.64 0.00
B -3.47 3.54 0.11
N -2.01 3.71 0.03
B -0.67 2.91 0.00

Relaxed: B6N7, BN4 and N2
Energy released: 2544 kJ/mol, ±2%

Relaxed positions (Å):
N (1.88, 0.09, 1.67); N (1.91, 1.36, 1.05); B (2.84, 2.31, 0.74); B (3.77, 3.38, 0.34); N (4.66, 4.34, -0.02); N (5.40, 5.15, -0.32); N (3.91, -0.45, -1.09); N (2.82, -0.69, -1.22); N (1.57, -0.76, -1.42); N (1.08, -1.97, -1.06); B (0.47, -3.01, -0.77); N (-2.96, -3.48, -0.31); N (-3.39, -2.62, 0.22); N (-7.38, 1.04, -0.48); N (-6.26, 0.97, -0.25); B (-4.93, 0.89, 0.03); B (-3.48, 0.79, 0.34); B (-1.90, 0.69, 0.67); N (-0.67, 0.63, 0.92); B (0.69, 0.62, 1.17)

Heated to 2200 K, 1.5 ps at each temperature: B6N5, 4 N2 (nitrogen) and B

---

# Heart of single atoms of B, B20

Start (Å):
B 0.06 1.62 0.04
B 0.63 2.87 -0.01
B 1.86 3.61 0.00
B 3.40 3.56 -0.08
B 4.64 2.48 0.01
B 5.00 1.22 -0.01
B 4.54 -0.25 -0.08
B 3.54 -1.37 0.10
B 2.47 -2.57 0.03
B 1.22 -3.42 -0.09
B 0.25 -4.72 -0.02
B -1.30 -3.60 -0.03
B -2.49 -2.50 0.00
B -3.53 -1.49 -0.00
B -4.51 -0.18 0.04
B -4.96 1.02 -0.09
B -4.65 2.57 0.01
B -3.47 3.62 0.02
B -1.89 3.77 0.08
B -0.77 2.84 0.04

Relaxed: B20
Energy released: 1963 kJ/mol, ±2%

---

# Pair of linked rings of single atoms of C and Mg, C12Mg12

Start (Å):
Mg (3.89, 0.03, 0.07); Mg (3.08, 1.83, -0.04); Mg (1.79, 3.08, 0.06); Mg (-0.00, 3.58, -0.12); Mg (-1.90, 3.23, -0.03); Mg (-3.12, 1.86, 0.02); Mg (-3.55, -0.09, 0.01); Mg (-3.09, -1.65, 0.05); Mg (-1.91, -3.34, 0.06); Mg (-0.10, -3.62, -0.02); Mg (1.83, -3.15, 0.06); Mg (3.13, -1.86, 0.11); C (7.62, 0.05, -0.04); C (6.97, 0.00, 1.74); C (5.57, 0.02, 3.16); C (3.90, -0.03, 3.69); C (1.95, -0.05, 3.26); C (0.71, -0.01, 1.83); C (0.10, 0.05, -0.04); C (0.60, 0.06, -1.89); C (1.96, -0.03, -3.38); C (3.79, -0.08, -3.57); C (5.59, 0.09, -3.13); C (6.93, 0.08, -1.82)

Relaxed: C12Mg12
Energy released: 83.5 eV, ±2%

Relaxed positions (Å):
Mg (5.92, -0.36, -0.33); Mg (3.99, 1.51, -1.39); Mg (0.53, 3.21, -0.18); Mg (-2.30, 3.90, -0.24); Mg (-5.21, 3.75, -0.34); Mg (-7.86, 2.41, -0.42); Mg (-9.03, -0.32, -0.43); Mg (-7.75, -2.99, -0.29); Mg (-5.00, -4.13, -0.08); Mg (-2.01, -3.94, 0.07); Mg (0.70, -2.75, 0.29); Mg (3.02, -0.99, 0.11); C (8.59, -1.84, 0.16); C (7.60, -1.68, 1.04); C (6.58, -1.30, 1.72); C (5.47, -0.71, 2.09); C (4.46, 0.07, 1.91); C (3.34, 0.78, 1.83); C (2.87, 1.56, 0.86); C (2.40, 2.23, -0.14); C (6.00, 1.63, -1.88); C (7.07, 0.97, -1.88); C (7.99, 0.00, -1.59); C (8.34, -0.93, -0.84)

Heated to 2200 K, 1.5 ps at each temperature: C12Mg10 and 2 Mg